# Bonds broken and formed, calculated (gas phase, 298.15 K, bond dissociation enthalpies in kcal/mol, ±0.4 kcal/mol)

CN=CC(F)F + O -> OC(F)F + C=NC: ΔH 1.6 kcal/mol
  broken: C-C in CN=CC(F)F 91.8, O-H in O 118.6
  formed: C-O in OC(F)F 111.9, C-H in C=NC 96.9